## Proton affinities (computed, isolated molecules, 298.15 K, ±0.4 kcal/mol)

### CB(C)CC(N)=O

| ion formed | atom | proton affinity (kcal/mol) |
| --- | --- | --- |
| CB(C)CC(N)=[OH+] | O | 213.7 |

### CB(C)CCCO

| ion formed | atom | proton affinity (kcal/mol) |
| --- | --- | --- |
| CB(C)CCC[OH2+] | O | 187.0 |